Conformers of CC(C)(C)C/N=C/CCc1ccccc1 (calculated, gas phase, atoms numbered as in the SMILES, hydrogens last, from a machine-learned potential, ±0.1 kcal/mol)

conformer	shape	ΔE (kcal/mol)
1	C1-C2-C5-N6 60°; C2-C5-N6-C7 122°; N6-C7-C8-C9 124°; C7-C8-C9-C10 -58°; C8-C9-C10-C11 -62°	0.00
2	C1-C2-C5-N6 179°; C2-C5-N6-C7 119°; N6-C7-C8-C9 121°; C7-C8-C9-C10 -59°; C8-C9-C10-C11 124°	0.04
3	C1-C2-C5-N6 -59°; C2-C5-N6-C7 124°; N6-C7-C8-C9 1°; C7-C8-C9-C10 -180°; C8-C9-C10-C11 -88°	0.63
4	C1-C2-C5-N6 62°; C2-C5-N6-C7 121°; N6-C7-C8-C9 107°; C7-C8-C9-C10 60°; C8-C9-C10-C11 77°	0.64
5	C1-C2-C5-N6 -62°; C2-C5-N6-C7 127°; N6-C7-C8-C9 -14°; C7-C8-C9-C10 -73°; C8-C9-C10-C11 103°	0.77